# Computed conformers (gas phase, atoms numbered as in the SMILES, hydrogens last, ±0.4 kJ/mol)

## SCC#CCC1CC1

| conformer | shape | energy above the lowest (kJ/mol) |
| --- | --- | --- |
| 1 | H9-S1-C2-C3 58°; C4-C5-C6-C7 -37° | 0.0 |
| 2 | H9-S1-C2-C3 57°; C4-C5-C6-C7 -36° | 1.3 |
| 3 | H9-S1-C2-C3 -55°; C4-C5-C6-C7 -35° | 1.6 |
| 4 | H9-S1-C2-C3 -56°; C4-C5-C6-C7 84° | 2.2 |
| 5 | H9-S1-C2-C3 -180°; C4-C5-C6-C7 -36° | 2.7 |

## SCC#CCCc1ccccc1

| conformer | shape | energy above the lowest (kJ/mol) |
| --- | --- | --- |
| 1 | H13-S1-C2-C3 -54°; C4-C5-C6-C7 62°; C5-C6-C7-C8 84° | 0.0 |
| 2 | H13-S1-C2-C3 -57°; C4-C5-C6-C7 -63°; C5-C6-C7-C8 93° | 4.3 |
| 3 | H13-S1-C2-C3 -58°; C4-C5-C6-C7 180°; C5-C6-C7-C8 89° | 4.6 |
| 4 | H13-S1-C2-C3 -57°; C4-C5-C6-C7 180°; C5-C6-C7-C8 88° | 4.7 |

## SCC#CCCl

| conformer | shape | energy above the lowest (kJ/mol) |
| --- | --- | --- |
| 1 | H7-S1-C2-C3 59° | 0.0 |
| 2 | H7-S1-C2-C3 180° | 3.2 |

## CC(C)CC#N

| conformer | shape | energy above the lowest (kJ/mol) |
| --- | --- | --- |
| 1 | C1-C2-C4-C5 -62° | 0.0 |
| 2 | C1-C2-C4-C5 61° | 0.3 |

## C[S@@](=O)CC#N

| conformer | shape | energy above the lowest (kJ/mol) |
| --- | --- | --- |
| 1 | C1-S2-C4-C5 64° | 0.0 |
| 2 | C1-S2-C4-C5 -52° | 3.4 |
| 3 | C1-S2-C4-C5 176° | 9.4 |

## C=C(C)CC(=N)N

| conformer | shape | energy above the lowest (kJ/mol) |
| --- | --- | --- |
| 1 | C1-C2-C4-C5 115°; C2-C4-C5-N6 124°; C4-C5-N7-H16 28° | 0.0 |
| 2 | C1-C2-C4-C5 107°; C2-C4-C5-N6 -27°; C4-C5-N7-H16 25° | 2.9 |
| 3 | C1-C2-C4-C5 114°; C2-C4-C5-N6 124°; C4-C5-N7-H16 165° | 4.0 |
| 4 | C1-C2-C4-C5 -11°; C2-C4-C5-N6 108°; C4-C5-N7-H16 31° | 5.8 |
| 5 | C1-C2-C4-C5 5°; C2-C4-C5-N6 -92°; C4-C5-N7-H16 27° | 9.0 |